Vibrations (computed, gas phase, harmonic)

O=[N+]([O-])c1nnc([N+](=O)[O-])s1, C2N4O4S

Harmonic vibrations (cm^-1): 52, 69, 102, 138, 238, 282, 313, 453, 466, 486, 538, 597, 685, 744, 752, 791, 831, 836, 1113, 1150, 1210, 1366, 1378, 1462, 1486, 1622, 1624
Zero-point energy: 124 kJ/mol
Entropy at 298.15 K (vibrations below 60 cm^-1 counted as 60): 396.6 J/(mol K)
Rotational constants (GHz): 2.981, 0.599, 0.499

NN[C@H]1S[C@H]2C[C@H]2[C@@H]1[C@H](O)C1CCCCC1, C12H22N2OS

Harmonic vibrations (cm^-1): 35, 56, 64, 114, 122, 137, 191, 209, 216, 232, 255, 296, 315, 337, 361, 378, 392, 398, 437, 440, 484, 493, 516, 586, 604, 680, 720, 729, 800, 806, 817, 825, 857, 865, 906, 912, 918, 935, 942, 958, 987, 1017, 1023, 1050, 1057, 1058, 1072, 1086, 1100, 1105, 1117, 1126, 1137, 1151, 1168, 1177, 1207, 1218, 1229, 1245, 1270, 1282, 1294, 1302, 1306, 1313, 1318, 1340, 1349, 1366, 1371, 1380, 1386, 1389, 1392, 1407, 1415, 1436, 1488, 1489, 1492, 1494, 1498, 1512, 1517, 1674, 2988, 2999, 3004, 3014, 3017, 3018, 3022, 3065, 3072, 3073, 3074, 3078, 3081, 3099, 3143, 3175, 3200, 3232, 3410, 3552, 3565, 3738
Zero-point energy: 890 kJ/mol
Entropy at 298.15 K (vibrations below 60 cm^-1 counted as 60): 521.6 J/(mol K)
Rotational constants (GHz): 0.844, 0.290, 0.252

F/C=C/C=C/C1CCC1, C8H11F

Harmonic vibrations (cm^-1): 49, 82, 117, 163, 166, 296, 304, 314, 439, 481, 565, 649, 781, 801, 816, 862, 913, 926, 939, 952, 991, 999, 1039, 1095, 1125, 1167, 1200, 1205, 1232, 1256, 1258, 1258, 1269, 1283, 1308, 1328, 1338, 1399, 1482, 1491, 1517, 1676, 1722, 3053, 3056, 3061, 3069, 3116, 3120, 3122, 3135, 3144, 3184, 3214
Zero-point energy: 446 kJ/mol
Entropy at 298.15 K (vibrations below 60 cm^-1 counted as 60): 398.2 J/(mol K)
Rotational constants (GHz): 8.147, 0.475, 0.468

F/C=C/C=C\C1CCC1, C8H11F

Harmonic vibrations (cm^-1): 32, 86, 124, 163, 166, 270, 306, 358, 518, 526, 577, 661, 763, 792, 796, 843, 912, 928, 940, 952, 981, 1000, 1039, 1080, 1105, 1144, 1190, 1205, 1239, 1254, 1257, 1265, 1274, 1283, 1287, 1337, 1356, 1458, 1482, 1492, 1517, 1662, 1718, 3056, 3058, 3070, 3079, 3117, 3120, 3133, 3137, 3160, 3201, 3214
Zero-point energy: 447 kJ/mol
Entropy at 298.15 K (vibrations below 60 cm^-1 counted as 60): 396.7 J/(mol K)
Rotational constants (GHz): 4.442, 0.583, 0.560

F/C=C\C=C/C1CCC1, C8H11F

Harmonic vibrations (cm^-1): 32, 61, 99, 176, 201, 208, 371, 384, 526, 564, 642, 740, 761, 787, 790, 810, 911, 918, 940, 951, 969, 1003, 1006, 1039, 1100, 1106, 1189, 1205, 1237, 1254, 1258, 1258, 1272, 1282, 1292, 1345, 1391, 1471, 1482, 1492, 1517, 1655, 1715, 3056, 3059, 3069, 3079, 3117, 3120, 3133, 3137, 3186, 3206, 3236
Zero-point energy: 447 kJ/mol
Entropy at 298.15 K (vibrations below 60 cm^-1 counted as 60): 397.5 J/(mol K)
Rotational constants (GHz): 5.727, 0.579, 0.573

F/C=C\C=C\C1CCC1, C8H11F

Harmonic vibrations (cm^-1): 42, 84, 114, 152, 166, 251, 356, 366, 442, 520, 640, 723, 769, 786, 802, 860, 912, 919, 940, 952, 992, 1001, 1010, 1039, 1097, 1149, 1199, 1205, 1230, 1256, 1257, 1258, 1267, 1284, 1299, 1328, 1369, 1431, 1482, 1491, 1517, 1670, 1719, 3055, 3056, 3063, 3069, 3115, 3118, 3120, 3134, 3171, 3188, 3237
Zero-point energy: 447 kJ/mol
Entropy at 298.15 K (vibrations below 60 cm^-1 counted as 60): 397.1 J/(mol K)
Rotational constants (GHz): 5.900, 0.534, 0.530